## Bonds broken and formed (calculated, gas phase, 298.15 K, bond dissociation enthalpies in kcal/mol, ±0.5 kcal/mol)

CC(=O)c1cnccc1C1CC1 + OO (hydrogen peroxide) → CO (methanol) + O=C(O)c1cnccc1C1CC1: ΔH -66.4 kcal/mol
  broken: C-C in CC(=O)c1cnccc1C1CC1 82.5, O-O in OO (hydrogen peroxide) 50.1
  formed: C-O in CO (methanol) 91.8, C-O in O=C(O)c1cnccc1C1CC1 107.2

CC(=O)OCNC(=O)NCC#N + F (hydrogen fluoride) → N#CCNC(=O)NCF + CC(=O)O (acetic acid): ΔH 4.3 kcal/mol
  broken: C-O in CC(=O)OCNC(=O)NCC#N 87.6, F-H in F (hydrogen fluoride) 136.3
  formed: C-F in N#CCNC(=O)NCF 110.3, O-H in CC(=O)O (acetic acid) 109.3

[N-]=[N+]=CCCC(=O)O + C (methane) → CCCC(=O)O + C=[N+]=[N-] (diazomethane): ΔH 3.0 kcal/mol
  broken: C-C in [N-]=[N+]=CCCC(=O)O 86.4, C-H in C (methane) 104.7
  formed: C-C in CCCC(=O)O 89.8, C-H in C=[N+]=[N-] (diazomethane) 98.3

CC(CC=O)N[N+](=O)[O-] + CCl (chloromethane) → CC(C)N[N+](=O)[O-] + O=CCCl: ΔH 2.3 kcal/mol
  broken: C-C in CC(CC=O)N[N+](=O)[O-] 78.0, C-Cl in CCl (chloromethane) 83.6
  formed: C-C in CC(C)N[N+](=O)[O-] 84.7, C-Cl in O=CCCl 74.6

COc1nc(C(C)C)c[nH]1 + ClCl (chlorine) → Cl (hydrogen chloride) + CC(C)c1c[nH]c(OCCl)n1: ΔH -29.1 kcal/mol
  broken: H-C in COc1nc(C(C)C)c[nH]1 99.0, Cl-Cl in ClCl (chlorine) 57.8
  formed: H-Cl in Cl (hydrogen chloride) 103.0, C-Cl in CC(C)c1c[nH]c(OCCl)n1 82.9